Vibrations, calculated (isolated molecules, harmonic):

CC(=O)Nc1cn[nH]c1N, C5H8N4O

Harmonic vibrations (cm^-1): 58, 70, 108, 180, 260, 290, 328, 355, 362, 438, 456, 477, 574, 629, 670, 684, 715, 815, 824, 861, 941, 977, 1025, 1060, 1103, 1126, 1226, 1260, 1298, 1372, 1385, 1410, 1467, 1480, 1497, 1550, 1593, 1649, 1687, 1734, 3059, 3146, 3146, 3244, 3459, 3616, 3648, 3688
Zero-point energy: 90.1 kcal/mol
Entropy at 298.15 K (vibrations below 60 cm^-1 counted as 60): 404.1 J/(mol K)
Rotational constants (GHz): 2.908, 0.936, 0.745

FC(F)(F)O/N=C/C=C/Br, C4H3BrF3NO

Harmonic vibrations (cm^-1): 43, 66, 77, 118, 189, 200, 246, 348, 371, 455, 459, 513, 626, 638, 711, 784, 805, 904, 957, 987, 1006, 1171, 1224, 1250, 1269, 1294, 1304, 1374, 1621, 1675, 3142, 3207, 3212
Zero-point energy: 46.1 kcal/mol
Entropy at 298.15 K (vibrations below 60 cm^-1 counted as 60): 428.5 J/(mol K)
Rotational constants (GHz): 4.685, 0.205, 0.203

FC(F)(F)O/N=C\C=C/Br, C4H3BrF3NO

Harmonic vibrations (cm^-1): 30, 47, 88, 118, 133, 232, 314, 429, 433, 477, 550, 591, 627, 647, 685, 756, 764, 898, 933, 961, 987, 1101, 1224, 1253, 1266, 1296, 1330, 1369, 1615, 1683, 3200, 3211, 3234
Zero-point energy: 46.4 kcal/mol
Entropy at 298.15 K (vibrations below 60 cm^-1 counted as 60): 423.6 J/(mol K)
Rotational constants (GHz): 3.718, 0.257, 0.251

CS(=O)(=O)CS[C@@H]1CO[C@@H](S(C)(=O)=O)O1, C6H12O6S3

Harmonic vibrations (cm^-1): 22, 29, 44, 74, 83, 111, 143, 175, 183, 190, 204, 227, 267, 287, 296, 311, 340, 350, 395, 437, 452, 504, 513, 539, 675, 685, 736, 757, 776, 783, 794, 800, 864, 956, 967, 972, 973, 981, 984, 1014, 1052, 1096, 1134, 1151, 1183, 1208, 1233, 1242, 1289, 1298, 1323, 1348, 1350, 1354, 1376, 1381, 1393, 1421, 1457, 1459, 1464, 1467, 1516, 3064, 3064, 3068, 3090, 3092, 3140, 3151, 3158, 3165, 3169, 3180, 3188
Zero-point energy: 125.3 kcal/mol
Entropy at 298.15 K (vibrations below 60 cm^-1 counted as 60): 546.2 J/(mol K)
Rotational constants (GHz): 1.032, 0.213, 0.196

CS(=O)(=O)CS[C@@H]1CO[C@H](S(C)(=O)=O)O1, C6H12O6S3

Harmonic vibrations (cm^-1): 38, 44, 55, 85, 113, 141, 149, 169, 176, 212, 222, 233, 253, 270, 289, 311, 336, 363, 376, 435, 490, 505, 516, 536, 565, 690, 740, 760, 776, 787, 803, 824, 855, 935, 969, 974, 980, 983, 988, 1031, 1064, 1113, 1148, 1162, 1182, 1203, 1242, 1249, 1297, 1310, 1329, 1340, 1351, 1354, 1372, 1378, 1405, 1433, 1456, 1463, 1464, 1468, 1519, 3055, 3058, 3063, 3068, 3078, 3117, 3152, 3166, 3167, 3172, 3186, 3186
Zero-point energy: 125.4 kcal/mol
Entropy at 298.15 K (vibrations below 60 cm^-1 counted as 60): 538.8 J/(mol K)
Rotational constants (GHz): 0.739, 0.316, 0.269

NC[C@@H]1C[C@@H]([N+](=O)[O-])OC1=O, C5H8N2O4

Harmonic vibrations (cm^-1): 53, 75, 86, 112, 188, 234, 288, 314, 339, 418, 506, 518, 596, 662, 715, 753, 795, 827, 868, 877, 924, 976, 994, 1004, 1090, 1125, 1149, 1161, 1192, 1225, 1284, 1314, 1336, 1349, 1369, 1390, 1404, 1423, 1495, 1506, 1629, 1666, 1874, 3030, 3075, 3086, 3094, 3149, 3174, 3514, 3603
Zero-point energy: 92.7 kcal/mol
Entropy at 298.15 K (vibrations below 60 cm^-1 counted as 60): 417.7 J/(mol K)
Rotational constants (GHz): 2.279, 0.775, 0.685